**Deprotonation enthalpies (computed, gas phase, 298.15 K, ±0.6 kcal/mol)**

**COc1cccc(NC(=O)CC(C)(C)C)c1**

| ion formed | atom | deprotonation enthalpy (kcal/mol) |
| --- | --- | --- |
| COc1cccc([N-]C(=O)CC(C)(C)C)c1 | N | 346.2 |
| COc1cccc(NC(=O)[CH-]C(C)(C)C)c1 | C | 365.5 |

**COc1cccc(NC(=O)CC(C)=O)c1**

| ion formed | atom | deprotonation enthalpy (kcal/mol) |
| --- | --- | --- |
| COc1cccc(NC(=O)[CH-]C(C)=O)c1 | C | 331.9 |
| COc1cccc([N-]C(=O)CC(C)=O)c1 | N | 342.8 |
| [CH2-]C(=O)CC(=O)Nc1cccc(OC)c1 | C | 345.5 |

**COc1cccc(NC(=O)CC(C)C)c1**

| ion formed | atom | deprotonation enthalpy (kcal/mol) |
| --- | --- | --- |
| COc1cccc([N-]C(=O)CC(C)C)c1 | N | 346.6 |
| COc1cccc(NC(=O)[CH-]C(C)C)c1 | C | 366.8 |

**COc1cccc(NC(=O)CC(N)=O)c1**

| ion formed | atom | deprotonation enthalpy (kcal/mol) |
| --- | --- | --- |
| COc1cccc([N-]C(=O)CC(N)=O)c1 | N | 337.8 |
| COc1cccc(NC(=O)[CH-]C(N)=O)c1 | C | 339.4 |
| COc1cccc(NC(=O)CC([NH-])=O)c1 | N | 341.4 |

**COc1cccc(NC(=O)CC=O)c1**

| ion formed | atom | deprotonation enthalpy (kcal/mol) |
| --- | --- | --- |
| COc1cccc(NC(=O)[CH-]C=O)c1 | C | 328.7 |
| COc1cccc([N-]C(=O)CC=O)c1 | N | 340.5 |

**COc1cccc(NC(=O)CF)c1**

| ion formed | atom | deprotonation enthalpy (kcal/mol) |
| --- | --- | --- |
| COc1cccc([N-]C(=O)CF)c1 | N | 345.5 |
| COc1cccc(NC(=O)[CH-]F)c1 | C | 365.9 |